Reaction enthalpies from bond strengths (calculated, gas phase, 298.15 K, bond dissociation enthalpies in kJ/mol, ±2 kJ/mol)

FCC#CCc1ccccc1 + [H][H] (hydrogen) → CC#CCc1ccccc1 + F (hydrogen fluoride)
Broken: C-F in FCC#CCc1ccccc1 407.8, H-H in [H][H] (hydrogen) 435.4
Formed: C-H in CC#CCc1ccccc1 378.0, F-H in F (hydrogen fluoride) 570.3
ΔH = 843.2 - 948.3 = -105.1 kJ/mol

FCC#Cc1ccc(C(F)(F)F)cc1 + ClCl (chlorine) → FC(Cl)C#Cc1ccc(C(F)(F)F)cc1 + Cl (hydrogen chloride)
Broken: C-H in FCC#Cc1ccc(C(F)(F)F)cc1 360.8, Cl-Cl in ClCl (chlorine) 242.0
Formed: C-Cl in FC(Cl)C#Cc1ccc(C(F)(F)F)cc1 286.4, H-Cl in Cl (hydrogen chloride) 431.1
ΔH = 602.8 - 717.5 = -114.7 kJ/mol